Calculated positions (Å) and forces (eV/Å, ±0.009), a distorted molecule. Atoms in the order of the SMILES, hydrogens last

**CC#CCN(C)/C=C\NC(C)=O**

Energy above the relaxed shape: 10.137 eV

| atom | x (Å) | y (Å) | z (Å) | Fx (eV/Å) | Fy (eV/Å) | Fz (eV/Å) |
| --- | --- | --- | --- | --- | --- | --- |
| C1 | 4.818 | 1.392 | 0.516 | -4.950 | 8.293 | -4.022 |
| C2 | 3.526 | 0.921 | 0.684 | -0.938 | -0.446 | 1.703 |
| C3 | 2.525 | 0.426 | 1.087 | -4.938 | -2.821 | 1.717 |
| C4 | 1.154 | -0.283 | 1.559 | -1.241 | 8.538 | -4.759 |
| N5 | 0.271 | -0.739 | 0.418 | 1.063 | 4.383 | -1.724 |
| C6 | 1.012 | -1.633 | -0.345 | -1.557 | -4.720 | -5.718 |
| C7 | 0.025 | 0.553 | -0.692 | -0.849 | -2.240 | 3.119 |
| C8 | -1.329 | 0.737 | -0.725 | 15.186 | 12.452 | -11.340 |
| N9 | -2.182 | 0.120 | -0.311 | -18.968 | -6.978 | 3.693 |
| C10 | -3.595 | 0.232 | -0.791 | -0.329 | 5.083 | -0.563 |
| C11 | -4.618 | -0.742 | -0.098 | -2.057 | 7.227 | -1.726 |
| O12 | -3.939 | 1.287 | -1.502 | 1.561 | -5.538 | 2.961 |
| H13 | 4.742 | 1.370 | -0.574 | 2.337 | 0.400 | -0.119 |
| H14 | 5.431 | 0.972 | 1.098 | 5.298 | -3.263 | 3.540 |
| H15 | 4.735 | 2.763 | 0.950 | 0.561 | -3.924 | -1.511 |
| H16 | 1.218 | -1.174 | 1.894 | 1.477 | -5.368 | 4.214 |
| H17 | 0.440 | 0.528 | 1.996 | 1.849 | -1.686 | 0.302 |
| H18 | 0.289 | -1.800 | -1.413 | 1.727 | -0.115 | 2.903 |
| H19 | 1.304 | -2.711 | -0.039 | -1.250 | 1.583 | 0.687 |
| H20 | 1.905 | -1.420 | -0.891 | 1.026 | 1.589 | 0.210 |
| H21 | 0.862 | 1.108 | -1.154 | -0.743 | -0.559 | 0.565 |
| H22 | -1.755 | 1.454 | -1.594 | 1.276 | -0.825 | 2.083 |
| H23 | -2.172 | -0.647 | 0.181 | 1.279 | -4.853 | 3.531 |
| H24 | -4.240 | -1.371 | 0.520 | 3.138 | -4.452 | 3.423 |
| H25 | -5.128 | -1.207 | -0.917 | -1.071 | -0.033 | 0.136 |
| H26 | -5.241 | -0.041 | 0.788 | 1.114 | -1.727 | -3.302 |

Bond to hydrogen, length, relaxed length, force on H away from its neighbour:
C1–H13 1.093 1.088 -0.052
C1–H14 0.944 1.089 7.076
C1–H15 1.440 1.089 -4.222
C4–H16 0.954 1.090 6.592
C4–H17 1.166 1.089 -2.193
C6–H18 1.300 1.087 -3.329
C6–H19 1.158 1.089 -1.607
C6–H20 1.068 1.096 1.067
C7–H21 1.105 1.086 -1.079
C8–H22 1.204 1.078 -2.445
N9–H23 0.911 1.007 6.005
C11–H24 0.959 1.087 6.360
C11–H25 1.071 1.088 0.420
C11–H26 1.290 1.088 -3.744